Reaction enthalpies from bond strengths, calculated (isolated molecules, 298.15 K, bond dissociation enthalpies in kJ/mol, from a machine-learned potential, ±3 kJ/mol)

COc1cccc(NC(=O)C[N+](=O)[O-])c1 + ammonia, N -> NC[N+](=O)[O-] + COc1cccc(NC=O)c1: ΔH 38.8 kJ/mol
  broken: C-C in COc1cccc(NC(=O)C[N+](=O)[O-])c1 355.6, N-H in ammonia, N 448.6
  formed: C-N in NC[N+](=O)[O-] 372.2, C-H in COc1cccc(NC=O)c1 393.2

CS(=O)(=O)CC(=O)Nc1cccc(C#N)c1 + chloromethane, CCl -> methane, C + CS(=O)(=O)C(Cl)C(=O)Nc1cccc(C#N)c1: ΔH 10.7 kJ/mol
  broken: H-C in CS(=O)(=O)CC(=O)Nc1cccc(C#N)c1 416.6, C-Cl in chloromethane, CCl 349.7
  formed: H-C in methane, C 438.0, C-Cl in CS(=O)(=O)C(Cl)C(=O)Nc1cccc(C#N)c1 317.6

CS(=O)(=O)CC(=O)Nc1cccc(S(C)(=O)=O)c1 + hydrogen sulfide, S -> CS(=O)(=O)CC(=O)S + CS(=O)(=O)c1cccc(N)c1: ΔH 50.4 kJ/mol
  broken: C-N in CS(=O)(=O)CC(=O)Nc1cccc(S(C)(=O)=O)c1 373.7, S-H in hydrogen sulfide, S 380.5
  formed: C-S in CS(=O)(=O)CC(=O)S 315.3, N-H in CS(=O)(=O)c1cccc(N)c1 388.5

CS(=O)(=O)c1cccc(NC(=O)CC(=O)O)c1 + methane, C -> propionic acid, CCC(=O)O + CS(=O)(=O)c1cccc(NC=O)c1: ΔH 35.1 kJ/mol
  broken: C-C in CS(=O)(=O)c1cccc(NC(=O)CC(=O)O)c1 354.7, C-H in methane, C 438.0
  formed: C-C in propionic acid, CCC(=O)O 362.8, C-H in CS(=O)(=O)c1cccc(NC=O)c1 394.8